## Bonds broken and formed (computed, isolated molecules, 298.15 K, bond dissociation enthalpies in kJ/mol, ±2 kJ/mol)

CC(O)=CCC(=O)O + methane (C) → CC(=O)CC=C(C)O + water (O)
Broken: C-O in CC(O)=CCC(=O)O 463, C-H in methane (C) 438
Formed: C-C in CC(=O)CC=C(C)O 363, O-H in water (O) 496
ΔH = 901 - 859 = 42 kJ/mol

C#CCC(C)(C)Cc1ccccc1 + hydrogen peroxide (OO) → benzyl alcohol (OCc1ccccc1) + C#CCC(C)(C)O
Broken: C-C in C#CCC(C)(C)Cc1ccccc1 323, O-O in hydrogen peroxide (OO) 210
Formed: C-O in benzyl alcohol (OCc1ccccc1) 340, C-O in C#CCC(C)(C)O 410
ΔH = 533 - 750 = -217 kJ/mol

CN=C(C)C + hydrogen chloride (Cl) → CN=C(C)Cl + methane (C)
Broken: C-C in CN=C(C)C 364, Cl-H in hydrogen chloride (Cl) 431
Formed: C-Cl in CN=C(C)Cl 365, C-H in methane (C) 438
ΔH = 795 - 803 = -8 kJ/mol